# Deprotonation enthalpies, calculated (isolated molecules, 298.15 K, machine-learned potential, ±0.02 eV)

## N#Cc1ccc(CC(=O)N=CC(=O)O)cc1

ion formed,atom,deprotonation enthalpy (eV)
N#Cc1ccc([CH-]C(=O)N=CC(=O)O)cc1,C,13.771
N#Cc1ccc(CC(=O)N=CC(=O)[O-])cc1,O,13.774

## NC(=O)CC(=O)N=CB(O)O

ion formed,atom,deprotonation enthalpy (eV)
NC(=O)[CH-]C(=O)N=CB(O)O,C,14.356
NC(=O)CC(=O)N=CB([O-])O,O,14.542
[NH-]C(=O)CC(=O)N=CB(O)O,N,14.893

## NCC(=O)N=Cc1cccs1

ion formed,atom,deprotonation enthalpy (eV)
N[CH-]C(=O)N=Cc1cccs1,C,15.271
[NH-]CC(=O)N=Cc1cccs1,N,16.385

## O=C(CB(O)O)N=CC1CCC1

ion formed,atom,deprotonation enthalpy (eV)
O=C([CH-]B(O)O)N=CC1CCC1,C,15.011
O=C(CB([O-])O)N=CC1CCC1,O,15.132

## O=C(CBr)N=CB(O)O

ion formed,atom,deprotonation enthalpy (eV)
O=C(CBr)N=CB([O-])O,O,14.612
O=C([CH-]Br)N=CB(O)O,C,14.913

## O=C(CBr)N=CC(F)(F)F

ion formed,atom,deprotonation enthalpy (eV)
O=C([CH-]Br)N=CC(F)(F)F,C,14.834

## O=C(CC(F)(F)F)N=Cc1ccccc1

ion formed,atom,deprotonation enthalpy (eV)
O=C([CH-]C(F)(F)F)N=Cc1ccccc1,C,14.859

## O=C(CC(F)F)N=CCO

ion formed,atom,deprotonation enthalpy (eV)
O=C([CH-]C(F)F)N=CCO,C,14.762

## O=C(CC1CCC1)N=Cc1cccs1

ion formed,atom,deprotonation enthalpy (eV)
O=C([CH-]C1CCC1)N=Cc1cccs1,C,15.430

## O=C(CCCO)N=CCCl

ion formed,atom,deprotonation enthalpy (eV)
O=C([CH-]CCO)N=CCCl,C,14.958
O=C(CCC[O-])N=CCCl,O,15.496

## O=C(CCO)N=CCCO

ion formed,atom,deprotonation enthalpy (eV)
O=C([CH-]CO)N=CCCO,C,15.084
O=C(CC[O-])N=CCCO,O,15.148
O=C(CCO)N=CCC[O-],O,15.767